# Electron affinities of radicals (calculated, gas phase, 298.15 K, from a machine-learned potential, ±0.4 kcal/mol)

radical	anion	electron affinity (kcal/mol)
CP(C)C(O)[S]	CP(C)C(O)[S-]	59.6